Computed reaction thermochemistry (isolated molecules, 298.15 K, machine-learned potential, ±3 kJ/mol):

reaction: type, reaction enthalpy (kJ/mol)
- COCOCP(C)C + chlorine (ClCl) ⇌ CP(C)COCOCCl + hydrogen chloride (Cl): chlorination of a saturated carbon, -133
- COCOCP(C)C + chlorine (ClCl) ⇌ COCOC(Cl)P(C)C + hydrogen chloride (Cl): chlorination of a saturated carbon, -127